# Bond dissociation enthalpies of CC(C)c1cccc(C=CCS(C)(=O)=O)c1, computed (gas phase, 298.15 K, ±3 kJ/mol)

bond	radicals formed	bond dissociation enthalpy (kJ/mol)
C-C	CC(C)c1c[c]ccc1 + [CH]=CCS(C)(=O)=O	492
C-H	CC(C)c1cc[c]c(C=CCS(C)(=O)=O)c1 + [H]	474
C-H	CC(C)c1c[c]cc(C=CCS(C)(=O)=O)c1 + [H]	471
C-H	CC(C)c1[c]ccc(C=CCS(C)(=O)=O)c1 + [H]	470
C-H	CC(C)c1[c]c(C=CCS(C)(=O)=O)ccc1 + [H]	467
C-H	CC(C)c1cccc(C=[C]CS(C)(=O)=O)c1 + [H]	462
C-C	[CH]=Cc1cccc(C(C)C)c1 + [CH2]S(C)(=O)=O	441
C-H	CC(C)c1cccc([C]=CCS(C)(=O)=O)c1 + [H]	440
C-H	[CH2]S(=O)(=O)CC=Cc1cccc(C(C)C)c1 + [H]	439
C-H	[CH2]C(C)c1cccc(C=CCS(C)(=O)=O)c1 + [H]	425
C-C	C[CH]C + CS(=O)(=O)CC=Cc1c[c]ccc1	423
C-H	C[C](C)c1cccc(C=CCS(C)(=O)=O)c1 + [H]	363
C-H	CC(C)c1cccc(C=C[CH]S(C)(=O)=O)c1 + [H]	347
C-C	[CH3] + C[CH]c1cccc(C=CCS(C)(=O)=O)c1	320
C-S	CC(C)c1cccc(C=CC[S](=O)=O)c1 + [CH3]	302
C-S	[CH2]C=Cc1cccc(C(C)C)c1 + C[S](=O)=O	227